Bonds broken and formed (computed, gas phase, 298.15 K, bond dissociation enthalpies in kJ/mol, from a machine-learned potential, ±2 kJ/mol)

NCCC(O)CCO + hydrogen peroxide (OO) → OCCC(O)CCO + hydroxylamine (NO); broken C-N in NCCC(O)CCO 366.6, O-O in hydrogen peroxide (OO) 209.5; formed C-O in OCCC(O)CCO 399.7, N-O in hydroxylamine (NO) 265.9; ΔH 576.1 - 665.6 = -89.5 kJ/mol

SC1CC=CCC1 + chlorine (ClCl) → hydrogen chloride (Cl) + SC1CC=C(Cl)CC1; broken H-C in SC1CC=CCC1 459.0, Cl-Cl in chlorine (ClCl) 242.0; formed H-Cl in hydrogen chloride (Cl) 431.1, C-Cl in SC1CC=C(Cl)CC1 400.9; ΔH 701.0 - 832.0 = -131.0 kJ/mol